Bond dissociation enthalpy by substituent (computed, gas phase, 298.15 K, machine-learned potential, ±0.5 kcal/mol)

| substituent | molecule | product | bond dissociation enthalpy (kcal/mol) |
| --- | --- | --- | --- |
| isopropyl | CC(C)c1ccc(C=O)cc1 | CC(C)c1c[c]c(C=O)cc1 + [H] | 113.1 |
| methoxy | COc1ccc(C=O)cc1 | COc1c[c]c(C=O)cc1 + [H] | 113.1 |
| methoxymethyl | COCc1ccc(C=O)cc1 | COCc1c[c]c(C=O)cc1 + [H] | 113.1 |
| cyclopropyl | O=Cc1ccc(C2CC2)cc1 | O=Cc1[c]cc(C2CC2)cc1 + [H] | 113.2 |
| H | O=Cc1ccccc1 | O=Cc1[c]cccc1 + [H] | 113.4 |
| carbamoyl | NC(=O)c1ccc(C=O)cc1 | NC(=O)c1c[c]c(C=O)cc1 + [H] | 113.5 |
| chloro | O=Cc1ccc(Cl)cc1 | O=Cc1[c]cc(Cl)cc1 + [H] | 113.6 |
| 4-(trifluoromethyl)phenyl | O=Cc1ccc(-c2ccc(C(F)(F)F)cc2)cc1 | O=Cc1[c]cc(-c2ccc(C(F)(F)F)cc2)cc1 + [H] | 115.0 |

| substituent | molecule | product | bond dissociation enthalpy (kcal/mol) |
| --- | --- | --- | --- |
| isopropyl | COC(=O)c1cc(C(C)C)ccn1 | COC(=O)c1cc(C(C)C)c[c]n1 + [H] | 107.3 |
| benzyl | COC(=O)c1cc(Cc2ccccc2)ccn1 | COC(=O)c1cc(Cc2ccccc2)c[c]n1 + [H] | 107.4 |
| methyl | COC(=O)c1cc(C)ccn1 | COC(=O)c1cc(C)c[c]n1 + [H] | 107.4 |
| amino | COC(=O)c1cc(N)ccn1 | COC(=O)c1cc(N)c[c]n1 + [H] | 107.4 |
| phenyl | COC(=O)c1cc(-c2ccccc2)ccn1 | COC(=O)c1cc(-c2ccccc2)c[c]n1 + [H] | 107.6 |
| mercapto | COC(=O)c1cc(S)ccn1 | COC(=O)c1cc(S)c[c]n1 + [H] | 107.7 |
| hydroxy | COC(=O)c1cc(O)ccn1 | COC(=O)c1cc(O)c[c]n1 + [H] | 107.9 |
| fluoro | COC(=O)c1cc(F)ccn1 | COC(=O)c1cc(F)c[c]n1 + [H] | 108.0 |

| substituent | molecule | product | bond dissociation enthalpy (kcal/mol) |
| --- | --- | --- | --- |
| H | CCCBr | C[CH]CBr + [H] | 95.6 |
| ethyl | CCCCCBr | CCC[CH]CBr + [H] | 95.9 |
| 2-hydroxyethyl | OCCCCCBr | OCCC[CH]CBr + [H] | 95.9 |
| aminomethyl | NCCCCBr | NCC[CH]CBr + [H] | 96.0 |
| isopropenyl | C=C(C)CCCBr | C=C(C)C[CH]CBr + [H] | 96.0 |
| allyl | C=CCCCCBr | C=CCC[CH]CBr + [H] | 96.1 |
| phenyl | BrCCCc1ccccc1 | BrC[CH]Cc1ccccc1 + [H] | 96.4 |
| formyl | O=CCCCBr | O=CC[CH]CBr + [H] | 97.3 |